Computed reaction enthalpies from bond strengths (gas phase, 298.15 K, bond dissociation enthalpies in kcal/mol, ±0.5 kcal/mol)

[N-]=[N+]=CC(=O)CCO + hydrogen chloride, Cl → O=C(Cl)CCO + diazomethane, C=[N+]=[N-]; broken C-C in [N-]=[N+]=CC(=O)CCO 89.3, Cl-H in hydrogen chloride, Cl 103.0; formed C-Cl in O=C(Cl)CCO 84.6, C-H in diazomethane, C=[N+]=[N-] 98.3; ΔH 192.3 - 182.9 = 9.4 kcal/mol

[N-]=[N+]=CC(=O)COc1ccccc1 + bromine, BrBr → O=C(Br)COc1ccccc1 + [N-]=[N+]=CBr; broken C-C in [N-]=[N+]=CC(=O)COc1ccccc1 89.6, Br-Br in bromine, BrBr 46.0; formed C-Br in O=C(Br)COc1ccccc1 69.4, C-Br in [N-]=[N+]=CBr 60.0; ΔH 135.6 - 129.4 = 6.2 kcal/mol